Computed bond dissociation enthalpy by substituent (gas phase, 298.15 K, machine-learned potential, ±0.6 kcal/mol)

substituent: molecule; product; bond dissociation enthalpy (kcal/mol)
tert-butyl: CC(C)c1cccc(C(C)(C)C)c1; CC(C)c1c[c]cc(C(C)(C)C)c1 + [H]; 112.1
aminomethyl: CC(C)c1cccc(CN)c1; CC(C)c1c[c]cc(CN)c1 + [H]; 112.3
bromo: CC(C)c1cccc(Br)c1; CC(C)c1c[c]cc(Br)c1 + [H]; 112.6
phenyl: CC(C)c1cccc(-c2ccccc2)c1; CC(C)c1c[c]cc(-c2ccccc2)c1 + [H]; 112.4
H: CC(C)c1ccccc1; CC(C)c1c[c]ccc1 + [H]; 112.3
fluoro: CC(C)c1cccc(F)c1; CC(C)c1c[c]cc(F)c1 + [H]; 112.8
nitro: CC(C)c1cccc([N+](=O)[O-])c1; CC(C)c1c[c]cc([N+](=O)[O-])c1 + [H]; 113.3
acetyl: CC(=O)c1cccc(C(C)C)c1; CC(=O)c1c[c]cc(C(C)C)c1 + [H]; 112.7
trifluoromethyl: CC(C)c1cccc(C(F)(F)F)c1; CC(C)c1c[c]cc(C(F)(F)F)c1 + [H]; 113.1
benzyl: CC(C)c1cccc(Cc2ccccc2)c1; CC(C)c1c[c]cc(Cc2ccccc2)c1 + [H]; 112.2
methyl: Cc1cccc(C(C)C)c1; Cc1c[c]cc(C(C)C)c1 + [H]; 112.2
vinyl: C=Cc1cccc(C(C)C)c1; C=Cc1c[c]cc(C(C)C)c1 + [H]; 112.4